**Bonds broken and formed, computed (isolated molecules, 298.15 K, bond dissociation enthalpies in kJ/mol, ±2 kJ/mol)**

CC(C)(C)CC(=O)OCC(F)(F)F + S -> CC(C)(C)CS + O=COCC(F)(F)F: ΔH 45.2 kJ/mol
  broken: C-C in CC(C)(C)CC(=O)OCC(F)(F)F 400.6, S-H in S 380.5
  formed: C-S in CC(C)(C)CS 316.1, C-H in O=COCC(F)(F)F 419.8